Reaction thermochemistry, computed (gas phase, 298.15 K, machine-learned potential, ±0.7 kcal/mol):

reaction                                                                                     type                                               reaction enthalpy (kcal/mol)  ΔG (kcal/mol)
ammonia (N) + NC(=O)c1cc(F)c(C(=O)O)o1 -> NC(=O)c1cc(F)c(C(N)=O)o1 + water (O)               reverse of the hydrolysis of the C(=O)-N bond      -3.1                          -3.7
Cc1oc(C(N)=O)cc1F + formamide (NC=O) -> NC(=O)c1cc(F)c(C(N)=O)o1 + methane (C)               reverse of the exchange of groups with methane     -5.8                          -3.2
ammonia (N) + NC(=O)c1oc(C(=O)O)cc1F -> NC(=O)c1cc(F)c(C(N)=O)o1 + water (O)                 reverse of the hydrolysis of the C(=O)-N bond      -4.3                          -4.7
Cc1cc(F)c(C(N)=O)o1 + formamide (NC=O) -> NC(=O)c1cc(F)c(C(N)=O)o1 + methane (C)             reverse of the exchange of groups with methane     -7.1                          -4.3
NCc1c(C=O)oc(C(=O)O)c1Cl + hydrogen chloride (Cl) -> NCc1cc(C(=O)O)oc1C=O + chlorine (ClCl)  reverse of the chlorination of the aromatic ring   24.7                          24.2
CN=Cc1oc(C(=O)O)cc1CN + water (O) -> NCc1cc(C(=O)O)oc1C=O + methylamine (CN)                 reverse of the imine formation with methylamine    6.3                           5.1
NCc1ccoc1C=O + carbon dioxide (O=C=O) -> NCc1cc(C(=O)O)oc1C=O                                reverse of the loss of carbon dioxide              6.5                           17.0
NCc1cc(C(=O)O)oc1CO -> NCc1cc(C(=O)O)oc1C=O + hydrogen ([H][H])                              reverse of the hydrogenation of the C=O bond       18.4                          9.2
ammonia (N) + NCc1cc(C(=O)O)oc1N -> NCc1cc(C(N)=O)oc1N + water (O)                           reverse of the hydrolysis of the C(=O)-N bond      -2.1                          -2.4
NC(=O)c1cc(C(N)Cl)c(N)o1 + hydrogen chloride (Cl) -> NCc1cc(C(N)=O)oc1N + chlorine (ClCl)    reverse of the chlorination of a saturated carbon  33.6                          32.8
methylamine (CN) + Cc1cc(C(N)=O)oc1N -> NCc1cc(C(N)=O)oc1N + methane (C)                     reverse of the exchange of groups with methane     -7.2                          -3.9
NCc1c(N)oc(C(N)=O)c1Cl + hydrogen chloride (Cl) -> NCc1cc(C(N)=O)oc1N + chlorine (ClCl)      reverse of the chlorination of the aromatic ring   25.8                          25.3